Bond dissociation enthalpy by substituent (computed, gas phase, 298.15 K, from a machine-learned potential, ±2 kJ/mol)

substituent: molecule | product | bond dissociation enthalpy (kJ/mol)
methoxycarbonyl: COC(=O)CC=C=COc1ccccc1 | COC(=O)CC=C=[C]Oc1ccccc1 + [H] | 396
carboxy: O=C(O)CC=C=COc1ccccc1 | O=C(O)CC=C=[C]Oc1ccccc1 + [H] | 399
H: CC=C=COc1ccccc1 | CC=C=[C]Oc1ccccc1 + [H] | 399
ethynyl: C#CCC=C=COc1ccccc1 | C#CCC=C=[C]Oc1ccccc1 + [H] | 400
amino: NCC=C=COc1ccccc1 | NCC=C=[C]Oc1ccccc1 + [H] | 403
methoxy: COCC=C=COc1ccccc1 | COCC=C=[C]Oc1ccccc1 + [H] | 404

tert-butyl: CC(C)(C)c1cc(C=O)on1 | CC(C)(C)c1[c]c(C=O)on1 + [H] | 509
isopropyl: CC(C)c1cc(C=O)on1 | CC(C)c1[c]c(C=O)on1 + [H] | 510
methyl: Cc1cc(C=O)on1 | Cc1[c]c(C=O)on1 + [H] | 511
H: O=Cc1ccno1 | O=Cc1[c]cno1 + [H] | 513
ethynyl: C#Cc1cc(C=O)on1 | C#Cc1[c]c(C=O)on1 + [H] | 516
formyl: O=Cc1cc(C=O)on1 | O=Cc1[c]c(C=O)on1 + [H] | 519
acetyl: CC(=O)c1cc(C=O)on1 | CC(=O)c1[c]c(C=O)on1 + [H] | 519
carboxy: O=Cc1cc(C(=O)O)no1 | O=Cc1[c]c(C(=O)O)no1 + [H] | 519

hydroxymethyl: CC(CCO)CCO | [CH3] + OCC[CH]CCO | 357
dimethylamino: CC(CCO)CN(C)C | [CH3] + CN(C)C[CH]CCO | 363
methyl: CCC(C)CCO | CC[CH]CCO + [CH3] | 365
cyclopropyl: CC(CCO)CC1CC1 | [CH3] + OCC[CH]CC1CC1 | 366
amino: CC(CN)CCO | [CH3] + NC[CH]CCO | 366
phenyl: CC(CCO)Cc1ccccc1 | [CH3] + OCC[CH]Cc1ccccc1 | 367
H: CC(C)CCO | [CH3] + C[CH]CCO | 367
formyl: CC(CC=O)CCO | [CH3] + O=CC[CH]CCO | 368